Computed positions (Å), relaxed molecules. Atoms in the order of the SMILES, hydrogens last

## CN(C)CC(=O)NCc1ccc(C#N)cc1

Double bond: C5=O6
Triple bond: C13#N14
Aromatic bonds: C9:C10, C9:C16, C10:C11, C11:C12, C12:C15, C15:C16

atom x y z
C1 -1.31 1.28 1.54
N2 -0.17 1.11 2.43
C3 -0.50 1.57 3.77
C4 0.98 1.83 1.91
C5 1.61 1.13 0.72
O6 2.21 1.75 -0.15
N7 1.48 -0.21 0.74
C8 1.92 -1.04 -0.37
C9 0.81 -1.26 -1.38
C10 0.37 -0.19 -2.16
C11 -0.68 -0.36 -3.06
C12 -1.28 -1.61 -3.18
C13 -2.36 -1.80 -4.10
N14 -3.24 -1.94 -4.85
C15 -0.84 -2.69 -2.41
C16 0.20 -2.50 -1.51
H17 -1.62 2.34 1.47
H18 -2.15 0.70 1.91
H19 -1.06 0.93 0.54
H20 0.34 1.40 4.44
H21 -1.36 1.00 4.14
H22 -0.76 2.64 3.79
H23 1.75 1.88 2.69
H24 0.75 2.86 1.61
H25 0.85 -0.58 1.43
H26 2.75 -0.52 -0.84
H27 2.27 -1.99 0.01
H28 0.85 0.78 -2.06
H29 -1.02 0.46 -3.66
H30 -1.31 -3.65 -2.51
H31 0.55 -3.33 -0.91

## C=C[C@@H]1CO[C@@H](OS(C)(=O)=O)C1

Double bonds: C1=C2, S8=O10, S8=O11

C6 [C@@H]: H19, O7, C12 clockwise seen from O5

atom x y z
C1 2.29 -3.04 0.32
C2 1.19 -2.67 -0.33
C3 0.46 -1.37 -0.14
C4 0.31 -0.57 -1.43
O5 0.24 0.81 -1.05
C6 0.42 0.93 0.33
O7 -0.86 0.96 1.01
S8 -1.67 2.32 1.04
C9 -2.51 2.29 -0.51
O10 -2.62 2.16 2.08
O11 -0.75 3.40 1.04
C12 1.11 -0.34 0.78
H13 2.75 -2.40 1.07
H14 2.75 -3.99 0.13
H15 0.76 -3.35 -1.05
H16 -0.54 -1.59 0.25
H17 -0.58 -0.83 -2.00
H18 1.19 -0.69 -2.07
H19 0.93 1.86 0.54
H20 -3.10 3.20 -0.55
H21 -3.15 1.42 -0.53
H22 -1.77 2.26 -1.30
H23 0.98 -0.53 1.84
H24 2.18 -0.25 0.55